# Enthalpies of homolysis, computed (isolated molecules, 298.15 K, machine-learned potential, ±2 kJ/mol)

## NC(=O)C(C=O)Cc1cccs1

bond: radicals formed, enthalpy of homolysis (kJ/mol)
C-H: NC(=O)C(C=O)Cc1cc[c]s1 + hydrogen atom ([H]), 491.7
C-H: NC(=O)C(C=O)Cc1c[c]cs1 + hydrogen atom ([H]), 482.5
C-H: NC(=O)C(C=O)Cc1[c]ccs1 + hydrogen atom ([H]), 481.3
N-H: [NH]C(=O)C(C=O)Cc1cccs1 + hydrogen atom ([H]), 480.0
C-C: [CH2]C(C=O)C(N)=O + [c]1cccs1, 456.0
C-N: amino radical ([NH2]) + O=[C]C(C=O)Cc1cccs1, 423.5
C-H: NC(=O)C([C]=O)Cc1cccs1 + hydrogen atom ([H]), 377.3
C-H: NC(=O)[C](C=O)Cc1cccs1 + hydrogen atom ([H]), 358.7
C-H: NC(=O)C([CH]c1cccs1)C=O + hydrogen atom ([H]), 358.6
C-C: N[C]=O + O=C[CH]Cc1cccs1, 327.5
C-C: NC(=O)[CH]Cc1cccs1 + formyl radical ([CH]=O), 326.1
C-C: NC(=O)[CH]C=O + [CH2]c1cccs1, 271.1

## CC(C)(C)C=CC[N+](=O)[O-]

C-H: CC(C)(C)C=[C]C[N+](=O)[O-] + hydrogen atom ([H]), 461.7
C-H: CC(C)(C)[C]=CC[N+](=O)[O-] + hydrogen atom ([H]), 454.2
C-H: [CH2]C(C)(C)C=CC[N+](=O)[O-] + hydrogen atom ([H]), 428.7
C-C: [CH]=CC(C)(C)C + [CH2][N+](=O)[O-], 422.9
C-C: tert-butyl radical (C[C](C)C) + [CH]=CC[N+](=O)[O-], 416.6
C-H: CC(C)(C)C=C[CH][N+](=O)[O-] + hydrogen atom ([H]), 349.2
C-C: methyl radical ([CH3]) + C[C](C)C=CC[N+](=O)[O-], 305.4
C-N: [CH2]C=CC(C)(C)C + O=[N+][O-], 197.7

## CC(C)CC(C)CC(N)=O

N-H: CC(C)CC(C)CC([NH])=O + hydrogen atom ([H]), 468.8
C-H: [CH2]C(CC(N)=O)CC(C)C + hydrogen atom ([H]), 424.8
C-H: [CH2]C(C)CC(C)CC(N)=O + hydrogen atom ([H]), 424.5
C-H: CC(C)[CH]C(C)CC(N)=O + hydrogen atom ([H]), 416.1
C-N: CC(C)CC(C)C[C]=O + amino radical ([NH2]), 412.0
C-H: C[C](CC(N)=O)CC(C)C + hydrogen atom ([H]), 405.8
C-H: C[C](C)CC(C)CC(N)=O + hydrogen atom ([H]), 402.4
C-H: CC(C)CC(C)[CH]C(N)=O + hydrogen atom ([H]), 392.2
C-C: CC(C)C[CH]CC(N)=O + methyl radical ([CH3]), 369.1
C-C: [CH2]C(C)CC(C)C + N[C]=O, 367.7
C-C: methyl radical ([CH3]) + C[CH]CC(C)CC(N)=O, 366.5
C-C: [CH2]C(C)C + C[CH]CC(N)=O, 366.5
C-C: isopropyl radical (C[CH]C) + [CH2]C(C)CC(N)=O, 365.9
C-C: C[CH]CC(C)C + [CH2]C(N)=O, 354.0